## Reaction energies (computed, isolated molecules, 298.15 K, ±0.03 eV)

reaction: reaction enthalpy (eV), ΔG (eV)
CC(=O)NCOC1CS1 + ClCl -> CC(=O)NC(Cl)OC1CS1 + Cl: -1.228, -1.206
C=Cc1nc(S)cs1 + ClCl -> C=Cc1nc(S)c(Cl)s1 + Cl: -1.085, -1.042